## Conformers (computed, gas phase, atoms numbered as in the SMILES, hydrogens last, machine-learned potential, ±0.004 eV)

### O=C(Nc1ccc2[nH]cnc2c1)N[C@H]1CCSC1

| conformer | shape | energy above the lowest (eV) |
| --- | --- | --- |
| 1 | O1-C2-N3-C4 170°; C2-N3-C4-C5 -109°; O1-C2-N13-C14 11°; C2-N13-C14-C15 75° | 0.000 |
| 2 | O1-C2-N3-C4 172°; C2-N3-C4-C5 65°; O1-C2-N13-C14 -13°; C2-N13-C14-C15 165° | 0.029 |
| 3 | O1-C2-N3-C4 0°; C2-N3-C4-C5 180°; O1-C2-N13-C14 12°; C2-N13-C14-C15 70° | 0.039 |
| 4 | O1-C2-N3-C4 -2°; C2-N3-C4-C5 22°; O1-C2-N13-C14 -13°; C2-N13-C14-C15 163° | 0.050 |
| 5 | O1-C2-N3-C4 -1°; C2-N3-C4-C5 -164°; O1-C2-N13-C14 -12°; C2-N13-C14-C15 165° | 0.074 |

### O=C(Nc1ccc2c(c1)CCC2)NC1(Cc2cnsc2)CCCC1

| conformer | shape | energy above the lowest (eV) |
| --- | --- | --- |
| 1 | O1-C2-N3-C4 -3°; C2-N3-C4-C5 -166°; O1-C2-N13-C14 -11°; C2-N13-C14-C15 -59°; N13-C14-C15-C16 -53° | 0.000 |
| 2 | O1-C2-N3-C4 -4°; C2-N3-C4-C5 17°; O1-C2-N13-C14 -11°; C2-N13-C14-C15 -59°; N13-C14-C15-C16 -55° | 0.010 |
| 3 | O1-C2-N3-C4 -4°; C2-N3-C4-C5 172°; O1-C2-N13-C14 137°; C2-N13-C14-C15 -49°; N13-C14-C15-C16 -64° | 0.037 |
| 4 | O1-C2-N3-C4 -2°; C2-N3-C4-C5 -167°; O1-C2-N13-C14 -11°; C2-N13-C14-C15 177°; N13-C14-C15-C16 54° | 0.065 |

### O=C(Nc1ccc2c(c1)CCNCN2)C1CCCCC1

| conformer | shape | energy above the lowest (eV) |
| --- | --- | --- |
| 1 | O1-C2-N3-C4 2°; C2-N3-C4-C5 -4°; O1-C2-C15-C16 -66°; C2 on C15 equatorial | 0.000 |
| 2 | O1-C2-N3-C4 -3°; C2-N3-C4-C5 -171°; O1-C2-C15-C16 -47°; C2 on C15 equatorial | 0.004 |
| 3 | O1-C2-N3-C4 0°; C2-N3-C4-C5 -173°; O1-C2-C15-C16 175°; C2 on C15 equatorial | 0.039 |
| 4 | O1-C2-N3-C4 2°; C2-N3-C4-C5 -7°; O1-C2-C15-C16 140°; C2 on C15 equatorial | 0.053 |
| 5 | O1-C2-N3-C4 4°; C2-N3-C4-C5 -14°; O1-C2-C15-C16 43°; C2 on C15 equatorial | 0.141 |

### O=C(Nc1ccc2c(c1)CCSCC2)c1cncnc1

| conformer | shape | energy above the lowest (eV) |
| --- | --- | --- |
| 1 | O1-C2-N3-C4 1°; C2-N3-C4-C5 -170°; O1-C2-C15-C16 25° | 0.000 |
| 2 | O1-C2-N3-C4 -163°; C2-N3-C4-C5 -138°; O1-C2-C15-C16 -142° | 0.085 |
| 3 | O1-C2-N3-C4 -163°; C2-N3-C4-C5 -140°; O1-C2-C15-C16 -142° | 0.102 |
| 4 | O1-C2-N3-C4 -162°; C2-N3-C4-C5 42°; O1-C2-C15-C16 -143° | 0.104 |
| 5 | O1-C2-N3-C4 1°; C2-N3-C4-C5 -172°; O1-C2-C15-C16 -153° | 0.158 |

### O=C(Nc1ccc2c(c1)OCC2)NC1CCCC1

| conformer | shape | energy above the lowest (eV) |
| --- | --- | --- |
| 1 | O1-C2-N3-C4 177°; C2-N3-C4-C5 -132°; O1-C2-N13-C14 -4°; C2-N13-C14-C15 -170° | 0.000 |
| 2 | O1-C2-N3-C4 -175°; C2-N3-C4-C5 -53°; O1-C2-N13-C14 5°; C2-N13-C14-C15 171° | 0.007 |
| 3 | O1-C2-N3-C4 -1°; C2-N3-C4-C5 -168°; O1-C2-N13-C14 -10°; C2-N13-C14-C15 -76° | 0.036 |
| 4 | O1-C2-N3-C4 -1°; C2-N3-C4-C5 -14°; O1-C2-N13-C14 8°; C2-N13-C14-C15 -79° | 0.045 |
| 5 | O1-C2-N3-C4 -2°; C2-N3-C4-C5 -167°; O1-C2-N13-C14 -10°; C2-N13-C14-C15 175° | 0.048 |

### O=C(Nc1ccc2c(c1)OCC2)c1nn[nH]c1/N=C\n1cccc1

| conformer | shape | energy above the lowest (eV) |
| --- | --- | --- |
| 1 | O1-C2-N3-C4 0°; C2-N3-C4-C5 -178°; O1-C2-C13-N14 177°; N16-C17-N18-C19 133°; N18-C19-N20-C21 168°; hydrogen bond N3-H···N14 2.23 Å | 0.000 |
| 2 | O1-C2-N3-C4 -2°; C2-N3-C4-C5 1°; O1-C2-C13-N14 -178°; N16-C17-N18-C19 -132°; N18-C19-N20-C21 -170°; hydrogen bond N3-H···N14 2.22 Å | 0.010 |
| 3 | O1-C2-N3-C4 0°; C2-N3-C4-C5 -6°; O1-C2-C13-N14 -180°; N16-C17-N18-C19 -132°; N18-C19-N20-C21 9°; hydrogen bond N3-H···N14 2.23 Å | 0.011 |
| 4 | O1-C2-N3-C4 0°; C2-N3-C4-C5 -7°; O1-C2-C13-N14 -179°; N16-C17-N18-C19 -133°; N18-C19-N20-C21 12°; hydrogen bond N3-H···N14 2.22 Å | 0.012 |